# Conformers of CCc1ccnnc1/C=N\O, calculated (isolated molecules, atoms numbered as in the SMILES, hydrogens last, machine-learned potential, ±0.1 kcal/mol)

| conformer | shape | ΔE (kcal/mol) |
| --- | --- | --- |
| 1 | C1-C2-C3-C4 100°; N7-C8-C9-N10 -1°; C9-N10-O11-H20 0°; hydrogen bond O11-H···N7 1.71 Å | 0.00 |
| 2 | C1-C2-C3-C4 1°; N7-C8-C9-N10 1°; C9-N10-O11-H20 0°; hydrogen bond O11-H···N7 1.71 Å | 0.24 |
| 3 | C1-C2-C3-C4 62°; N7-C8-C9-N10 -124°; C9-N10-O11-H20 176° | 2.86 |